Calculated electron affinities of radicals (isolated molecules, 298.15 K, ±0.5 kcal/mol)

radical,anion,electron affinity (kcal/mol)
Cc1cccc(C=CC[O])c1,Cc1cccc(C=CC[O-])c1,50.0
CCc1cnccc1[S],CCc1cnccc1[S-],66.4